## Enthalpies of homolysis, computed (gas phase, 298.15 K, some bonds left out, ±2 kJ/mol)

### CC(O)c1nscc1Cl

| bond | radicals formed | enthalpy of homolysis (kJ/mol) |
| --- | --- | --- |
| C-C | [CH3] (methyl radical) + O[CH]c1nscc1Cl | 305 |
| C-H | C[C](O)c1nscc1Cl + [H] (hydrogen atom) | 340 |
| C-Cl | CC(O)c1[c]csn1 + [Cl] (chlorine atom) | 410 |
| C-C | C[CH]O + Clc1[c]nsc1 | 426 |
| C-H | [CH2]C(O)c1nscc1Cl + [H] (hydrogen atom) | 432 |
| O-H | CC([O])c1nscc1Cl + [H] (hydrogen atom) | 454 |
| C-H | CC(O)c1ns[c]c1Cl + [H] (hydrogen atom) | 495 |

### CC(O)n1ccnc1

| bond | radicals formed | enthalpy of homolysis (kJ/mol) |
| --- | --- | --- |
| C-N | C[CH]O + C1=CN=C[N]1 | 341 |
| C-C | [CH3] (methyl radical) + O[CH]n1ccnc1 | 368 |
| C-O | C[CH]n1ccnc1 + [OH] (hydroxyl radical) | 386 |
| C-H | C[C](O)n1ccnc1 + [H] (hydrogen atom) | 395 |
| C-H | [CH2]C(O)n1ccnc1 + [H] (hydrogen atom) | 436 |
| O-H | CC([O])n1ccnc1 + [H] (hydrogen atom) | 452 |
| C-H | CC(O)n1[c]ncc1 + [H] (hydrogen atom) | 488 |
| C-H | CC(O)n1c[c]nc1 + [H] (hydrogen atom) | 491 |
| C-H | CC(O)n1[c]cnc1 + [H] (hydrogen atom) | 503 |

### CC(OB(O)c1cnn[nH]1)(B(O)O)C1CNCc2[nH]nnc21

| bond | radicals formed | enthalpy of homolysis (kJ/mol) |
| --- | --- | --- |
| C-C | C[C](OB(O)c1cnn[nH]1)B(O)O + [CH]1CNCc2[nH]nnc21 | 311 |
| C-C | [CH3] (methyl radical) + OB(O)[C](OB(O)c1cnn[nH]1)C1CNCc2[nH]nnc21 | 318 |
| C-H | CC(OB(O)c1cnn[nH]1)(B(O)O)C1CN[CH]c2[nH]nnc21 + [H] (hydrogen atom) | 335 |
| C-H | CC(OB(O)c1cnn[nH]1)(B(O)O)[C]1CNCc2[nH]nnc21 + [H] (hydrogen atom) | 372 |
| C-O | C[C](B(O)O)C1CNCc2[nH]nnc21 + [O]B(O)c1cnn[nH]1 | 372 |
| C-H | CC(OB(O)c1cnn[nH]1)(B(O)O)C1[CH]NCc2[nH]nnc21 + [H] (hydrogen atom) | 390 |
| C-B | C[C](OB(O)c1cnn[nH]1)C1CNCc2[nH]nnc21 + O[B]O | 395 |
| N-H | CC(OB(O)c1cnn[nH]1)(B(O)O)C1C[N]Cc2[nH]nnc21 + [H] (hydrogen atom) | 403 |
| C-H | [CH2]C(OB(O)c1cnn[nH]1)(B(O)O)C1CNCc2[nH]nnc21 + [H] (hydrogen atom) | 421 |
| N-H | CC(OB(O)c1cnn[nH]1)(B(O)O)C1CNCC2=C1N=N[N]2 + [H] (hydrogen atom) | 430 |
| O-H | CC(OB(O)c1cnn[nH]1)(B([O])O)C1CNCc2[nH]nnc21 + [H] (hydrogen atom) | 480 |
| O-H | CC(OB([O])c1cnn[nH]1)(B(O)O)C1CNCc2[nH]nnc21 + [H] (hydrogen atom) | 490 |
| C-H | CC(OB(O)c1[c]nn[nH]1)(B(O)O)C1CNCc2[nH]nnc21 + [H] (hydrogen atom) | 499 |
| N-H | CC(OB(O)C1=CN=N[N]1)(B(O)O)C1CNCc2[nH]nnc21 + [H] (hydrogen atom) | 500 |
| B-O | CC([O])(B(O)O)C1CNCc2[nH]nnc21 + O[B]c1cnn[nH]1 | 549 |
| C-B | CC(O[B]O)(B(O)O)C1CNCc2[nH]nnc21 + [c]1cnn[nH]1 | 561 |
| B-O | CC(O[B]c1cnn[nH]1)(B(O)O)C1CNCc2[nH]nnc21 + [OH] (hydroxyl radical) | 618 |
| B-O | CC([B]O)(OB(O)c1cnn[nH]1)C1CNCc2[nH]nnc21 + [OH] (hydroxyl radical) | 625 |